Calculated bonds broken and formed (gas phase, 298.15 K, bond dissociation enthalpies in kJ/mol, ±2 kJ/mol)

C=CCCC(=O)S + chlorine (ClCl) -> C=CCC(Cl)C(=O)S + hydrogen chloride (Cl)
Broken: C-H in C=CCCC(=O)S 388.8, Cl-Cl in chlorine (ClCl) 242.0
Formed: C-Cl in C=CCC(Cl)C(=O)S 311.2, H-Cl in hydrogen chloride (Cl) 431.1
ΔH = 630.8 - 742.3 = -111.5 kJ/mol

C#Cc1cocc1CC + chloromethane (CCl) -> propyne (C#CC) + CCc1cocc1Cl
Broken: C-C in C#Cc1cocc1CC 616.8, C-Cl in chloromethane (CCl) 349.7
Formed: C-C in propyne (C#CC) 528.0, C-Cl in CCc1cocc1Cl 424.5
ΔH = 966.5 - 952.5 = 14.0 kJ/mol

O=C(O)C(=O)CCF + hydrogen ([H][H]) -> CCC(=O)C(=O)O + hydrogen fluoride (F)
Broken: C-F in O=C(O)C(=O)CCF 465.6, H-H in hydrogen ([H][H]) 435.4
Formed: C-H in CCC(=O)C(=O)O 426.3, F-H in hydrogen fluoride (F) 570.3
ΔH = 901.0 - 996.6 = -95.6 kJ/mol